## Geometry, calculated (isolated molecules, Å, at the energy minimum)

31
C14H16O
H 1.51 -0.62 -3.36
H 0.36 2.14 -4.12
H 3.09 1.11 -3.73
C 0.95 -3.05 1.60
C -1.02 1.29 0.60
C -0.43 -3.05 1.42
H -0.91 3.16 -2.29
C -1.54 1.36 1.84
C -1.20 2.33 -0.39
H 0.95 -0.20 -4.98
C 0.80 -0.89 2.66
C 0.11 1.26 -2.22
H -0.95 0.77 3.79
H -1.78 3.18 -0.09
C 1.41 0.20 -4.07
C 0.57 1.28 -3.48
C -1.19 -1.97 1.87
H -0.44 0.41 0.34
H -2.13 2.23 2.10
H 1.54 -3.89 1.26
H -2.39 -0.02 3.21
C 1.56 -1.97 2.22
H 0.35 0.39 -1.61
H -2.26 -1.97 1.72
H -0.91 -3.89 0.95
C -1.40 0.31 2.91
H 1.28 -0.05 3.14
H 2.64 -1.96 2.36
C -0.58 -0.88 2.49
O 2.69 0.68 -4.49
C -0.70 2.31 -1.64

Structure: OC/C=C/C=C\C=C\Cc1ccccc1